Computed bonds broken and formed (gas phase, 298.15 K, bond dissociation enthalpies in kcal/mol, ±0.5 kcal/mol)

C=CCSC=CN(C)C + [H][H] → CN(C)C=CS + C=CC: ΔH -9.6 kcal/mol
  broken: S-C in C=CCSC=CN(C)C 45.1, H-H in [H][H] 104.1
  formed: S-H in CN(C)C=CS 71.4, C-H in C=CC 87.4